A relaxed molecule: computed positions (Å); atoms in the order of the SMILES, hydrogens last

**Nc1cc(OC(F)(F)F)n[nH]1**

15
Nc1cc(OC(F)(F)F)n[nH]1
N 2.33 -1.54 -1.18
C 1.27 -0.83 -0.61
C 0.18 -0.20 -1.16
C -0.53 0.25 -0.02
O -1.70 0.95 -0.13
C -2.30 1.40 1.00
F -3.40 2.03 0.61
F -2.66 0.41 1.81
F -1.55 2.25 1.68
N 0.04 -0.04 1.12
N 1.16 -0.71 0.73
H 2.26 -1.56 -2.18
H 3.23 -1.19 -0.90
H -0.07 -0.06 -2.19
H 1.73 -1.15 1.43